## Computed enthalpies of homolysis of CP(C)C(O)C=CC=O (isolated molecules, 298.15 K, ±2 kJ/mol)

bond: radicals formed | enthalpy of homolysis (kJ/mol)
- C-P: [CH3] + C[P]C(O)C=CC=O | 315
- C-P: C[P]C + O=CC=C[CH]O | 171
- C-O: CP(C)[CH]C=CC=O + [OH] | 312
- C-C: CP(C)[CH]O + [CH]=CC=O | 400
- C-C: [CH]=CC(O)P(C)C + [CH]=O | 409
- C-H: [CH2]P(C)C(O)C=CC=O + [H] | 410
- C-H: CP(C)[C](O)C=CC=O + [H] | 282
- O-H: CP(C)C([O])C=CC=O + [H] | 400
- C-H: CP(C)C(O)[C]=CC=O + [H] | 447
- C-H: CP(C)C(O)C=[C]C=O + [H] | 458
- C-H: CP(C)C(O)C=C[C]=O + [H] | 378